Reaction energies (calculated, isolated molecules, 298.15 K, from a machine-learned potential, ±0.5 kcal/mol)

reaction,type,reaction enthalpy (kcal/mol)
CCCOC(C)=O + ClCl → CC(=O)OCC(C)Cl + Cl,chlorination of a saturated carbon,-30.6
CCCP(C)C + ClCl → CP(C)CCCCl + Cl,chlorination of a saturated carbon,-29.0